Isomers, computed (gas phase, 298.15 K):

C5H7NOSi (±0.18 kcal/mol)

{"isomer": "N#C/C=C/C(=O)C[SiH3]", "delta_h_relative_to_the_lowest_isomer_listed_kcal_per_mol": 0.0}
{"isomer": "N#C/C=C\\C(=O)C[SiH3]", "delta_h_relative_to_the_lowest_isomer_listed_kcal_per_mol": 0.4}

C7H9N (±0.18 kcal/mol)

{"isomer": "N[C@H]1[C@@H]2C=CC=C[C@H]12", "delta_h_relative_to_the_lowest_isomer_listed_kcal_per_mol": 0.0}
{"isomer": "N[C@@H]1[C@@H]2C=CC=C[C@H]12", "delta_h_relative_to_the_lowest_isomer_listed_kcal_per_mol": 0.3}

C12H18O3 (±0.2 kcal/mol)

{"isomer": "O=C[C@H]1C[C@H](C(=O)O)C[C@H]2CCCC[C@@H]21", "delta_h_relative_to_the_lowest_isomer_listed_kcal_per_mol": 0.0}
{"isomer": "O=C[C@H]1C[C@H](C(=O)O)C[C@@H]2CCCC[C@H]21", "delta_h_relative_to_the_lowest_isomer_listed_kcal_per_mol": 1.3}
{"isomer": "O=C[C@H]1C[C@@H](C(=O)O)C[C@H]2CCCC[C@H]21", "delta_h_relative_to_the_lowest_isomer_listed_kcal_per_mol": 2.1}
{"isomer": "O=C[C@H]1C[C@H](C(=O)O)C[C@@H]2CCCC[C@@H]21", "delta_h_relative_to_the_lowest_isomer_listed_kcal_per_mol": 3.7}

C10H11NO2 (±0.2 kcal/mol)

{"isomer": "O=C(CO)/N=C/Cc1ccccc1", "delta_h_relative_to_the_lowest_isomer_listed_kcal_per_mol": 0.0}
{"isomer": "O=C(CO)/N=C\\Cc1ccccc1", "delta_h_relative_to_the_lowest_isomer_listed_kcal_per_mol": 0.5}

C14H20OS (±0.3 kcal/mol)

{"isomer": "C[S@](=O)[C@@H]1CC[C@@H](Cc2ccccc2)CC1", "delta_h_relative_to_the_lowest_isomer_listed_kcal_per_mol": 0.0}
{"isomer": "C[S@](=O)[C@@H]1CC[C@H](Cc2ccccc2)CC1", "delta_h_relative_to_the_lowest_isomer_listed_kcal_per_mol": 0.8}

C6H10O (±0.3 kcal/mol)

{"isomer": "C=CC[C@H](C)C=O", "delta_h_relative_to_the_lowest_isomer_listed_kcal_per_mol": 0.0}
{"isomer": "C=C[C@H](C=O)CC", "delta_h_relative_to_the_lowest_isomer_listed_kcal_per_mol": 0.5}

C10H13BrO2 (±0.6 kcal/mol)

{"isomer": "CO[C@](O)(CBr)c1ccc(C)cc1", "delta_h_relative_to_the_lowest_isomer_listed_kcal_per_mol": 0.0}
{"isomer": "CO[C@](O)(CBr)Cc1ccccc1", "delta_h_relative_to_the_lowest_isomer_listed_kcal_per_mol": 1.9}
{"isomer": "OCC[C@H](Br)COc1ccccc1", "delta_h_relative_to_the_lowest_isomer_listed_kcal_per_mol": 9.9}
{"isomer": "COc1ccc([C@H](Br)CCO)cc1", "delta_h_relative_to_the_lowest_isomer_listed_kcal_per_mol": 9.9}
{"isomer": "CC(=O)c1oc(Br)cc1C(C)(C)C", "delta_h_relative_to_the_lowest_isomer_listed_kcal_per_mol": 10.5}

C7H7F3N2 (±0.5 kcal/mol)

{"isomer": "FC(F)(F)[C@H]1Cc2cn[nH]c2C1", "delta_h_relative_to_the_lowest_isomer_listed_kcal_per_mol": 0.0}
{"isomer": "NNc1ccc(C(F)(F)F)cc1", "delta_h_relative_to_the_lowest_isomer_listed_kcal_per_mol": 6.0}